## Calculated bond dissociation enthalpies (isolated molecules, 298.15 K, some bonds left out, ±0.5 kcal/mol)

### CC1CCN(C=Nc2ccccc2)C(F)(S(C)(=O)=O)C1

| bond | radicals formed | bond dissociation enthalpy (kcal/mol) |
| --- | --- | --- |
| C-C | [CH3] + CS(=O)(=O)C1(F)C[CH]CCN1C=Nc1ccccc1 | 90.6 |
| C-N | CC1CC[N]C(F)(S(C)(=O)=O)C1 + [CH]=Nc1ccccc1 | 90.5 |
| C-N | CC1CCN(C=[N])C(F)(S(C)(=O)=O)C1 + [c]1ccccc1 | 97.8 |
| C-F | CC1CCN(C=Nc2ccccc2)[C](S(C)(=O)=O)C1 + [F] | 105.8 |
| C-S | CC1CCN(C=Nc2ccccc2)[C](F)C1 + C[S](=O)=O | 63.0 |
| C-S | CC1CCN(C=Nc2ccccc2)C(F)([S](=O)=O)C1 + [CH3] | 64.4 |
| C-H | [CH2]C1CCN(C=Nc2ccccc2)C(F)(S(C)(=O)=O)C1 + [H] | 102.4 |
| C-H | C[C]1CCN(C=Nc2ccccc2)C(F)(S(C)(=O)=O)C1 + [H] | 98.1 |
| C-H | CC1[CH]CN(C=Nc2ccccc2)C(F)(S(C)(=O)=O)C1 + [H] | 100.6 |
| C-H | CC1C[CH]N(C=Nc2ccccc2)C(F)(S(C)(=O)=O)C1 + [H] | 94.8 |
| C-H | CC1CCN([C]=Nc2ccccc2)C(F)(S(C)(=O)=O)C1 + [H] | 99.2 |
| C-H | CC1CCN(C=Nc2[c]cccc2)C(F)(S(C)(=O)=O)C1 + [H] | 113.6 |
| C-H | CC1CCN(C=Nc2c[c]ccc2)C(F)(S(C)(=O)=O)C1 + [H] | 112.2 |
| C-H | CC1CCN(C=Nc2cc[c]cc2)C(F)(S(C)(=O)=O)C1 + [H] | 113.1 |
| C-H | [CH2]S(=O)(=O)C1(F)CC(C)CCN1C=Nc1ccccc1 + [H] | 103.9 |
| C-H | CC1[CH]C(F)(S(C)(=O)=O)N(C=Nc2ccccc2)CC1 + [H] | 98.4 |

### CC1CCN(CCO)CN1

| bond | radicals formed | bond dissociation enthalpy (kcal/mol) |
| --- | --- | --- |
| C-N | CC1CC[N]CN1 + [CH2]CO | 84.1 |
| C-C | [CH2]N1CCC(C)NC1 + [CH2]O | 80.7 |
| C-O | [CH2]CN1CCC(C)NC1 + [OH] | 96.1 |
| C-H | [CH2]C1CCN(CCO)CN1 + [H] | 102.1 |
| C-H | C[C]1CCN(CCO)CN1 + [H] | 95.0 |
| C-H | CC1[CH]CN(CCO)CN1 + [H] | 101.0 |
| C-H | CC1C[CH]N(CCO)CN1 + [H] | 92.9 |
| C-H | CC1CCN([CH]CO)CN1 + [H] | 94.0 |
| C-H | CC1CCN(C[CH]O)CN1 + [H] | 93.4 |
| O-H | CC1CCN(CC[O])CN1 + [H] | 105.7 |
| C-H | CC1CCN(CCO)[CH]N1 + [H] | 91.0 |
| N-H | CC1CCN(CCO)C[N]1 + [H] | 98.2 |

### CC1CCNC(B(O)OC(=O)O)CC1

| bond | radicals formed | bond dissociation enthalpy (kcal/mol) |
| --- | --- | --- |
| C-C | [CH3] + O=C(O)OB(O)C1CC[CH]CCN1 | 86.1 |
| C-B | CC1CC[CH]NCC1 + O=C(O)O[B]O | 95.1 |
| B-O | CC1CCNC([B]OC(=O)O)CC1 + [OH] | 155.7 |
| B-O | CC1CCNC([B]O)CC1 + [O]C(=O)O | 139.8 |
| C-O | CC1CCNC(B([O])O)CC1 + O=[C]O | 92.5 |
| C-O | CC1CCNC(B(O)O[C]=O)CC1 + [OH] | 114.3 |
| C-H | [CH2]C1CCNC(B(O)OC(=O)O)CC1 + [H] | 101.6 |
| C-H | C[C]1CCNC(B(O)OC(=O)O)CC1 + [H] | 94.9 |
| C-H | CC1[CH]CNC(B(O)OC(=O)O)CC1 + [H] | 95.9 |
| C-H | CC1C[CH]NC(B(O)OC(=O)O)CC1 + [H] | 95.0 |
| N-H | CC1CC[N]C(B(O)OC(=O)O)CC1 + [H] | 94.5 |
| C-H | CC1CCN[C](B(O)OC(=O)O)CC1 + [H] | 78.2 |
| O-H | CC1CCNC(B([O])OC(=O)O)CC1 + [H] | 100.6 |
| O-H | CC1CCNC(B(O)OC([O])=O)CC1 + [H] | 112.1 |
| C-H | CC1C[CH]C(B(O)OC(=O)O)NCC1 + [H] | 95.3 |
| C-H | CC1[CH]CC(B(O)OC(=O)O)NCC1 + [H] | 97.7 |

### CC1CCNC(C)C1

| bond | radicals formed | bond dissociation enthalpy (kcal/mol) |
| --- | --- | --- |
| C-C | [CH3] + CC1C[CH]CCN1 | 89.8 |
| C-C | CC1C[CH]NCC1 + [CH3] | 83.7 |
| C-H | [CH2]C1CCNC(C)C1 + [H] | 101.8 |
| C-H | C[C]1CCNC(C)C1 + [H] | 97.2 |
| C-H | CC1[CH]CNC(C)C1 + [H] | 100.6 |
| C-H | CC1C[CH]NC(C)C1 + [H] | 91.9 |
| N-H | CC1CC[N]C(C)C1 + [H] | 95.4 |
| C-H | C[C]1CC(C)CCN1 + [H] | 91.2 |
| C-H | [CH2]C1CC(C)CCN1 + [H] | 102.2 |
| C-H | CC1[CH]C(C)NCC1 + [H] | 100.9 |

### CC1CCNC2(S(N)(=O)=O)CCNCC12

| bond | radicals formed | bond dissociation enthalpy (kcal/mol) |
| --- | --- | --- |
| C-C | [CH3] + NS(=O)(=O)C12CCNCC1[CH]CCN2 | 87.9 |
| C-S | CC1CCN[C]2CCNCC21 + N[S](=O)=O | 64.8 |
| N-S | CC1CCNC2([S](=O)=O)CCNCC12 + [NH2] | 66.5 |
| C-H | [CH2]C1CCNC2(S(N)(=O)=O)CCNCC12 + [H] | 102.9 |
| C-H | C[C]1CCNC2(S(N)(=O)=O)CCNCC12 + [H] | 95.6 |
| C-H | CC1[CH]CNC2(S(N)(=O)=O)CCNCC12 + [H] | 98.9 |
| C-H | CC1C[CH]NC2(S(N)(=O)=O)CCNCC12 + [H] | 95.2 |
| N-H | CC1CC[N]C2(S(N)(=O)=O)CCNCC12 + [H] | 98.4 |
| N-H | CC1CCNC2(S([NH])(=O)=O)CCNCC12 + [H] | 105.7 |
| C-H | CC1CCNC2(S(N)(=O)=O)[CH]CNCC12 + [H] | 99.0 |
| C-H | CC1CCNC2(S(N)(=O)=O)C[CH]NCC12 + [H] | 93.3 |
| N-H | CC1CCNC2(S(N)(=O)=O)CC[N]CC12 + [H] | 94.8 |
| C-H | CC1CCNC2(S(N)(=O)=O)CCN[CH]C12 + [H] | 96.0 |
| C-H | CC1CCNC2(S(N)(=O)=O)CCNC[C]12 + [H] | 97.7 |

### CC1CCNCC1(C)Br

| bond | radicals formed | bond dissociation enthalpy (kcal/mol) |
| --- | --- | --- |
| C-C | [CH3] + CC1(Br)[CH]CCNC1 | 85.3 |
| C-C | CC1CCNC[C]1Br + [CH3] | 90.1 |
| C-Br | C[C]1CNCCC1C + [Br] | 73.4 |
| C-H | [CH2]C1CCNCC1(C)Br + [H] | 101.7 |
| C-H | C[C]1CCNCC1(C)Br + [H] | 93.0 |
| C-H | CC1[CH]CNCC1(C)Br + [H] | 100.1 |
| C-H | CC1C[CH]NCC1(C)Br + [H] | 95.4 |
| N-H | CC1CC[N]CC1(C)Br + [H] | 97.1 |
| C-H | [CH2]C1(Br)CNCCC1C + [H] | 99.9 |